# Bonds broken and formed, computed (gas phase, 298.15 K, bond dissociation enthalpies in kcal/mol, machine-learned potential, ±0.5 kcal/mol)

Cc1cncc(O)c1 + hydrogen bromide (Br) -> Oc1cncc(Br)c1 + methane (C): ΔH 4.9 kcal/mol
  broken: C-C in Cc1cncc(O)c1 103.8, Br-H in hydrogen bromide (Br) 87.2
  formed: C-Br in Oc1cncc(Br)c1 81.4, C-H in methane (C) 104.7

C=C(C)C1OCOO1 + hydrogen peroxide (OO) -> C=C(O)C1OCOO1 + methanol (CO): ΔH -49.7 kcal/mol
  broken: C-C in C=C(C)C1OCOO1 103.7, O-O in hydrogen peroxide (OO) 50.1
  formed: C-O in C=C(O)C1OCOO1 111.7, C-O in methanol (CO) 91.8